Bond dissociation enthalpies, calculated (gas phase, 298.15 K, some bonds left out, ±2 kJ/mol):

CC(C)N1C(C)CCSC1(F)C(=O)CN:

bond,radicals formed,bond dissociation enthalpy (kJ/mol)
C-N,C[CH]C + CC1CCSC(F)(C(=O)CN)[N]1,302
C-F,CC(C)N1[C](C(=O)CN)SCCC1C + [F],385
C-C,CC(C)N1[C](F)SCCC1C + NC[C]=O,305
C-C,CC(C)N1C(C)CCSC1(F)[C]=O + [CH2]N,324
C-H,[CH2]C(C)N1C(C)CCSC1(F)C(=O)CN + [H],425
C-H,C[C](C)N1C(C)CCSC1(F)C(=O)CN + [H],384
C-H,[CH2]C1CCSC(F)(C(=O)CN)N1C(C)C + [H],422

CC(CCC#N)[N+](=O)[O-]:

bond,radicals formed,bond dissociation enthalpy (kJ/mol)
C-C,[CH3] + N#CCC[CH][N+](=O)[O-],372
C-C,C[CH][N+](=O)[O-] + [CH2]CC#N,365
C-C,[CH2]C(C)[N+](=O)[O-] + [CH2]C#N,351
C-C,[CH2]CC(C)[N+](=O)[O-] + [C]#N,503
C-H,[CH2]C(CCC#N)[N+](=O)[O-] + [H],432
C-H,C[C](CCC#N)[N+](=O)[O-] + [H],391
C-H,CC([CH]CC#N)[N+](=O)[O-] + [H],422
C-H,CC(C[CH]C#N)[N+](=O)[O-] + [H],392
C-N,C[CH]CCC#N + O=[N+][O-],259

CC(C)c1cccc(C(=O)O)c1:

bond,radicals formed,bond dissociation enthalpy (kJ/mol)
C-C,[CH3] + C[CH]c1cccc(C(=O)O)c1,322
C-C,C[CH]C + O=C(O)c1c[c]ccc1,424
C-C,CC(C)c1c[c]ccc1 + O=[C]O,448
C-O,CC(C)c1cccc([C]=O)c1 + [OH],458
C-H,[CH2]C(C)c1cccc(C(=O)O)c1 + [H],425
C-H,C[C](C)c1cccc(C(=O)O)c1 + [H],364
C-H,CC(C)c1[c]ccc(C(=O)O)c1 + [H],469
C-H,CC(C)c1c[c]cc(C(=O)O)c1 + [H],472
C-H,CC(C)c1cc[c]c(C(=O)O)c1 + [H],477
O-H,CC(C)c1cccc(C([O])=O)c1 + [H],457
C-H,CC(C)c1[c]c(C(=O)O)ccc1 + [H],473

C=CCC=CC=NBr:

bond,radicals formed,bond dissociation enthalpy (kJ/mol)
C-C,[CH]=C + [CH2]C=CC=NBr,341
C-C,[CH2]C=C + [CH]=CC=NBr,368
Br-N,C=CCC=CC=[N] + [Br],191
C-H,[CH]=CCC=CC=NBr + [H],466
C-H,C=[C]CC=CC=NBr + [H],453
C-H,C=C[CH]C=CC=NBr + [H],311
C-H,C=CC[C]=CC=NBr + [H],456
C-H,C=CCC=[C]C=NBr + [H],438

Oc1ccc2cccc(C(F)(F)F)c2c1:

bond,radicals formed,bond dissociation enthalpy (kJ/mol)
C-O,[OH] + FC(F)(F)c1cccc2cc[c]cc12,471
C-C,Oc1ccc2ccc[c]c2c1 + F[C](F)F,462
C-F,Oc1ccc2cccc([C](F)F)c2c1 + [F],497
O-H,[O]c1ccc2cccc(C(F)(F)F)c2c1 + [H],366
C-H,Oc1[c]cc2cccc(C(F)(F)F)c2c1 + [H],479
C-H,Oc1c[c]c2cccc(C(F)(F)F)c2c1 + [H],475
C-H,Oc1ccc2[c]ccc(C(F)(F)F)c2c1 + [H],474
C-H,Oc1ccc2c[c]cc(C(F)(F)F)c2c1 + [H],476
C-H,Oc1ccc2cc[c]c(C(F)(F)F)c2c1 + [H],476
C-H,Oc1[c]c2c(C(F)(F)F)cccc2cc1 + [H],477

CCCC(C)(C)O:

bond,radicals formed,bond dissociation enthalpy (kJ/mol)
C-C,[CH3] + [CH2]CC(C)(C)O,370
C-C,[CH2]C + [CH2]C(C)(C)O,371
C-C,[CH2]CC + C[C](C)O,355
C-C,CCC[C](C)O + [CH3],359
C-O,CCC[C](C)C + [OH],401
C-H,[CH2]CCC(C)(C)O + [H],424
C-H,C[CH]CC(C)(C)O + [H],410
C-H,CC[CH]C(C)(C)O + [H],414
C-H,[CH2]C(C)(O)CCC + [H],428
O-H,CCCC(C)(C)[O] + [H],444

ClN1CCCO1:

bond,radicals formed,bond dissociation enthalpy (kJ/mol)
Cl-N,[Cl] + C1C[N]OC1,193
C-H,ClN1C[CH]CO1 + [H],417
C-H,ClN1CC[CH]O1 + [H],404

CC(C)C1CCC(C(C)C)CC1:

bond,radicals formed,bond dissociation enthalpy (kJ/mol)
C-C,[CH3] + C[CH]C1CCC(C(C)C)CC1,364
C-C,C[CH]C + CC(C)C1CC[CH]CC1,358
C-H,[CH2]C(C)C1CCC(C(C)C)CC1 + [H],424
C-H,C[C](C)C1CCC(C(C)C)CC1 + [H],403
C-H,CC(C)[C]1CCC(C(C)C)CC1 + [H],406
C-H,CC(C)C1[CH]CC(C(C)C)CC1 + [H],412